A relaxed molecule: calculated positions (Å); atoms in the order of the SMILES, hydrogens last

## CC(=O)/C=C(\O)C#N

13
CC(=O)/C=C(\O)C#N
C 0.381 0.421 -2.128
C 0.179 0.651 -0.662
O 0.226 1.786 -0.181
C -0.080 -0.509 0.183
C -0.276 -0.340 1.513
O -0.251 0.823 2.145
C -0.537 -1.474 2.366
N -0.745 -2.401 3.026
H -0.493 -0.080 -2.545
H 1.237 -0.238 -2.283
H 0.546 1.366 -2.633
H -0.122 -1.500 -0.239
H -0.065 1.495 1.440